Enthalpies of homolysis, calculated (isolated molecules, 298.15 K, from a machine-learned potential, ±0.03 eV)

**O=[N+]([O-])c1ccc2ccc([N+](=O)[O-])nc2c1**

bond,radicals formed,enthalpy of homolysis (eV)
C-H,O=[N+]([O-])c1[c]cc2ccc([N+](=O)[O-])nc2c1 + [H],5.034
C-H,O=[N+]([O-])c1c[c]c2ccc([N+](=O)[O-])nc2c1 + [H],4.945
C-H,O=[N+]([O-])c1ccc2[c]cc([N+](=O)[O-])nc2c1 + [H],4.936
C-H,O=[N+]([O-])c1ccc2c[c]c([N+](=O)[O-])nc2c1 + [H],5.017
C-H,O=[N+]([O-])c1[c]c2nc([N+](=O)[O-])ccc2cc1 + [H],5.141
C-N,O=[N+][O-] + O=[N+]([O-])c1ccc2cc[c]cc2n1,3.096
C-N,O=[N+]([O-])c1ccc2cc[c]nc2c1 + O=[N+][O-],2.790

**COC(=O)c1ccccc1C#N**

bond,radicals formed,enthalpy of homolysis (eV)
C-O,[CH3] + N#Cc1ccccc1C([O])=O,3.847
C-O,C[O] + N#Cc1ccccc1[C]=O,4.344
C-C,CO[C]=O + N#Cc1[c]cccc1,4.592
C-C,COC(=O)c1[c]cccc1 + [C]#N,5.680
C-H,[CH2]OC(=O)c1ccccc1C#N + [H],4.352
C-H,COC(=O)c1[c]cccc1C#N + [H],4.980
C-H,COC(=O)c1c[c]ccc1C#N + [H],4.920
C-H,COC(=O)c1cc[c]cc1C#N + [H],4.924
C-H,COC(=O)c1ccc[c]c1C#N + [H],4.972